Bond dissociation enthalpies of NCN1CCC(O)CC1, computed (isolated molecules, 298.15 K, machine-learned potential, ±0.5 kcal/mol)

bond: radicals formed, bond dissociation enthalpy (kcal/mol)
C-N: [NH2] + [CH2]N1CCC(O)CC1, 80.5
C-N: [CH2]N + OC1CC[N]CC1, 76.8
C-O: NCN1CC[CH]CC1 + [OH], 95.9
N-H: [NH]CN1CCC(O)CC1 + [H], 101.1
C-H: N[CH]N1CCC(O)CC1 + [H], 92.2
C-H: NCN1[CH]CC(O)CC1 + [H], 91.4
C-H: NCN1C[CH]C(O)CC1 + [H], 100.9
C-H: NCN1CC[C](O)CC1 + [H], 94.3
O-H: NCN1CCC([O])CC1 + [H], 105.9